**Reaction enthalpies from bond strengths (computed, gas phase, 298.15 K, bond dissociation enthalpies in kcal/mol, ±0.6 kcal/mol)**

COC(=O)N1C(=O)CC(=O)NC1=O + ammonia (N) -> methylamine (CN) + O=C1CC(=O)N(C(=O)O)C(=O)N1; broken C-O in COC(=O)N1C(=O)CC(=O)NC1=O 90.4, N-H in ammonia (N) 107.2; formed C-N in methylamine (CN) 84.2, O-H in O=C1CC(=O)N(C(=O)O)C(=O)N1 111.7; ΔH 197.6 - 195.9 = 1.7 kcal/mol